Conformers (calculated, gas phase, atoms numbered as in the SMILES, hydrogens last, machine-learned potential, ±0.4 kJ/mol)

**CN/C=C\C[C@](C)(CS(N)(=O)=O)c1ccc(N(C)C)cn1**

| conformer | shape | energy above the lowest (kJ/mol) |
| --- | --- | --- |
| 1 | C1-N2-C3-C4 151°; C3-C4-C5-C6 -103°; C4-C5-C6-C7 -61°; C5-C6-C8-S9 -173°; C6-C8-S9-N10 71°; hydrogen bond N2-H···N21 2.23 Å | 0.00 |
| 2 | C1-N2-C3-C4 -146°; C3-C4-C5-C6 -97°; C4-C5-C6-C7 177°; C5-C6-C8-S9 78°; C6-C8-S9-N10 -151°; hydrogen bond N2-H···O11 2.12 Å | 7.58 |
| 3 | C1-N2-C3-C4 153°; C3-C4-C5-C6 -103°; C4-C5-C6-C7 -64°; C5-C6-C8-S9 50°; C6-C8-S9-N10 -79°; hydrogen bond N2-H···N21 2.24 Å | 9.51 |
| 4 | C1-N2-C3-C4 146°; C3-C4-C5-C6 99°; C4-C5-C6-C7 -67°; C5-C6-C8-S9 170°; C6-C8-S9-N10 167° | 14.65 |
| 5 | C1-N2-C3-C4 -146°; C3-C4-C5-C6 -97°; C4-C5-C6-C7 63°; C5-C6-C8-S9 -56°; C6-C8-S9-N10 -169° | 16.82 |

**CNCC#Cc1nc(NC(=O)c2nnsn2)n(C(C)(C)CCl)n1**

| conformer | shape | energy above the lowest (kJ/mol) |
| --- | --- | --- |
| 1 | C1-N2-C3-C4 -61°; N7-C8-N9-C10 108°; C8-N9-C10-O11 17°; N9-C10-C12-N13 -171°; C8-N17-C18-C19 -14° | 0.00 |
| 2 | C1-N2-C3-C4 60°; N7-C8-N9-C10 43°; C8-N9-C10-O11 -160°; N9-C10-C12-N13 40°; C8-N17-C18-C19 31° | 4.39 |
| 3 | C1-N2-C3-C4 -173°; N7-C8-N9-C10 -108°; C8-N9-C10-O11 -16°; N9-C10-C12-N13 -7°; C8-N17-C18-C19 19° | 5.54 |
| 4 | C1-N2-C3-C4 -173°; N7-C8-N9-C10 -107°; C8-N9-C10-O11 -16°; N9-C10-C12-N13 -6°; C8-N17-C18-C19 145° | 5.99 |
| 5 | C1-N2-C3-C4 -69°; N7-C8-N9-C10 -108°; C8-N9-C10-O11 -17°; N9-C10-C12-N13 171°; C8-N17-C18-C19 -109° | 6.74 |

**CNCC(=O)[C@H](CNc1ccc2cnncc2n1)Sc1nnno1**

| conformer | shape | energy above the lowest (kJ/mol) |
| --- | --- | --- |
| 1 | C1-N2-C3-C4 174°; N2-C3-C4-O5 162°; C3-C4-C6-C7 -100°; C4-C6-C7-N8 -65°; C6-C7-N8-C9 -169°; hydrogen bond N8-H···O5 2.18 Å | 0.00 |
| 2 | C1-N2-C3-C4 -162°; N2-C3-C4-O5 19°; C3-C4-C6-C7 -151°; C4-C6-C7-N8 179°; C6-C7-N8-C9 -65° | 4.85 |
| 3 | C1-N2-C3-C4 -161°; N2-C3-C4-O5 15°; C3-C4-C6-C7 -140°; C4-C6-C7-N8 178°; C6-C7-N8-C9 -66° | 5.03 |
| 4 | C1-N2-C3-C4 -56°; N2-C3-C4-O5 130°; C3-C4-C6-C7 -60°; C4-C6-C7-N8 -41°; C6-C7-N8-C9 125°; hydrogen bond N8-H···N21 1.98 Å | 15.57 |
| 5 | C1-N2-C3-C4 -162°; N2-C3-C4-O5 10°; C3-C4-C6-C7 54°; C4-C6-C7-N8 170°; C6-C7-N8-C9 172°; hydrogen bond N8-H···N21 2.14 Å | 18.58 |

**CNCC(=O)[C@]1(O[C@@H]2C[C@H]([N+](=O)[O-])C2)CCC[C@@H]1NC**

| conformer | shape | energy above the lowest (kJ/mol) |
| --- | --- | --- |
| 1 | C1-N2-C3-C4 71°; N2-C3-C4-O5 17°; C3-C4-C6-O7 -24°; C4-C6-O7-C8 -74°; C6-O7-C8-C9 -95° | 0.00 |
| 2 | C1-N2-C3-C4 168°; N2-C3-C4-O5 -41°; C3-C4-C6-O7 -30°; C4-C6-O7-C8 -64°; C6-O7-C8-C9 -92° | 6.06 |
| 3 | C1-N2-C3-C4 -172°; N2-C3-C4-O5 48°; C3-C4-C6-O7 -52°; C4-C6-O7-C8 -72°; C6-O7-C8-C9 -97° | 6.37 |
| 4 | C1-N2-C3-C4 169°; N2-C3-C4-O5 -123°; C3-C4-C6-O7 19°; C4-C6-O7-C8 -178°; C6-O7-C8-C9 -106°; hydrogen bond N2-H···O7 2.21 Å; hydrogen bond N19-H···O5 2.25 Å | 9.71 |
| 5 | C1-N2-C3-C4 -158°; N2-C3-C4-O5 17°; C3-C4-C6-O7 -19°; C4-C6-O7-C8 -167°; C6-O7-C8-C9 -166° | 11.95 |

**CNCC(=O)[C@]1(O[C@@H]2C[C@@H]([N+](=O)[O-])C2)CCC[C@H]1NC**

| conformer | shape | energy above the lowest (kJ/mol) |
| --- | --- | --- |
| 1 | C1-N2-C3-C4 -165°; N2-C3-C4-O5 38°; C3-C4-C6-O7 -173°; C4-C6-O7-C8 -63°; C6-O7-C8-C9 -138° | 0.00 |
| 2 | C1-N2-C3-C4 177°; N2-C3-C4-O5 -135°; C3-C4-C6-O7 23°; C4-C6-O7-C8 62°; C6-O7-C8-C9 -141°; hydrogen bond N2-H···O7 2.17 Å | 7.73 |
| 3 | C1-N2-C3-C4 -160°; N2-C3-C4-O5 21°; C3-C4-C6-O7 -39°; C4-C6-O7-C8 -166°; C6-O7-C8-C9 -166° | 9.75 |
| 4 | C1-N2-C3-C4 -163°; N2-C3-C4-O5 33°; C3-C4-C6-O7 -166°; C4-C6-O7-C8 -75°; C6-O7-C8-C9 -103° | 10.02 |
| 5 | C1-N2-C3-C4 71°; N2-C3-C4-O5 19°; C3-C4-C6-O7 -34°; C4-C6-O7-C8 -176°; C6-O7-C8-C9 -115° | 16.81 |

**CNCC(=O)[C@H]1[C@H]2CCN[C@H]2C[C@H]1/C=C(\NC(C)=O)n1ncnn1**

| conformer | shape | energy above the lowest (kJ/mol) |
| --- | --- | --- |
| 1 | C1-N2-C3-C4 176°; N2-C3-C4-O5 -24°; C3-C4-C6-C7 155°; C12-C13-C14-C15 43°; C14-C15-N16-C17 -122°; hydrogen bond N10-H···O5 2.28 Å; hydrogen bond N16-H···N2 1.98 Å | 0.00 |
| 2 | C1-N2-C3-C4 -160°; N2-C3-C4-O5 21°; C3-C4-C6-C7 96°; C12-C13-C14-C15 -121°; C14-C15-N16-C17 60° | 3.13 |
| 3 | C1-N2-C3-C4 66°; N2-C3-C4-O5 -100°; C3-C4-C6-C7 106°; C12-C13-C14-C15 -130°; C14-C15-N16-C17 -66°; hydrogen bond N2-H···O19 2.18 Å | 3.30 |
| 4 | C1-N2-C3-C4 162°; N2-C3-C4-O5 -21°; C3-C4-C6-C7 -67°; C12-C13-C14-C15 -41°; C14-C15-N16-C17 -54° | 18.72 |